# Calculated bond lengths and angles (gas phase, atoms numbered as in the SMILES, hydrogens last)

## CC(C)[C@@H](N)OB(OC(O)(O)C(F)F)c1nnoc1C#N

| bond | length (Å) |
| --- | --- |
| C1-C2 | 1.524 |
| C2-C3 | 1.523 |
| C2-C4 | 1.524 |
| C4-N5 | 1.423 |
| C4-O6 | 1.460 |
| O6-B7 | 1.343 |
| B7-O8 | 1.360 |
| O8-C9 | 1.409 |
| C9-O10 | 1.374 |
| C9-O11 | 1.368 |
| C9-C12 | 1.532 |
| C12-F13 | 1.360 |
| C12-F14 | 1.345 |
| B7-C15 | 1.573 |
| C15:N16 | 1.383 |
| N16:N17 | 1.256 |
| N17:O18 | 1.407 |
| O18:C19 | 1.338 |
| C19-C20 | 1.420 |
| C20#N21 | 1.157 |
| C19:C15 | 1.363 |
| C1-H22 | 1.089 |
| C1-H23 | 1.089 |
| C1-H24 | 1.090 |
| C2-H25 | 1.092 |
| C3-H26 | 1.089 |
| C3-H27 | 1.090 |
| C3-H28 | 1.091 |
| C4-H29 | 1.089 |
| N5-H30 | 1.011 |
| N5-H31 | 1.010 |
| O10-H32 | 0.973 |
| O11-H33 | 0.962 |
| C12-H34 | 1.087 |

| angle | value (degrees) |
| --- | --- |
| C1-C2-C3 | 111.0 |
| C1-C2-C4 | 112.3 |
| C3-C2-C4 | 110.8 |
| C2-C4-N5 | 112.2 |
| C2-C4-O6 | 107.9 |
| N5-C4-O6 | 110.5 |
| C4-O6-B7 | 123.8 |
| O6-B7-O8 | 120.6 |
| O6-B7-C15 | 112.2 |
| O8-B7-C15 | 127.1 |
| B7-O8-C9 | 132.9 |
| O8-C9-O10 | 113.5 |
| O8-C9-O11 | 108.4 |
| O8-C9-C12 | 108.8 |

## CC(C)[C@@H](N)c1ccccc1N

| bond | length (Å) |
| --- | --- |
| C1-C2 | 1.524 |
| C2-C3 | 1.526 |
| C2-C4 | 1.537 |
| C4-N5 | 1.473 |
| C4-C6 | 1.511 |
| C6:C7 | 1.393 |
| C7:C8 | 1.390 |
| C8:C9 | 1.390 |
| C9:C10 | 1.387 |
| C10:C11 | 1.398 |
| C11-N12 | 1.394 |
| C11:C6 | 1.408 |
| C1-H13 | 1.088 |
| C1-H14 | 1.093 |
| C1-H15 | 1.090 |
| C2-H16 | 1.092 |
| C3-H17 | 1.090 |
| C3-H18 | 1.093 |
| C3-H19 | 1.090 |
| C4-H20 | 1.099 |
| N5-H21 | 1.011 |
| N5-H22 | 1.013 |
| C7-H23 | 1.083 |
| C8-H24 | 1.080 |
| C9-H25 | 1.081 |
| C10-H26 | 1.083 |
| N12-H27 | 1.012 |
| N12-H28 | 1.007 |

| angle | value (degrees) |
| --- | --- |
| C1-C2-C3 | 109.9 |
| C1-C2-C4 | 110.3 |
| C3-C2-C4 | 111.0 |
| C2-C4-N5 | 110.4 |
| C2-C4-C6 | 112.5 |
| N5-C4-C6 | 109.4 |
| C4-C6-C7 | 119.3 |
| C4-C6-C11 | 121.9 |
| C7-C6-C11 | 118.7 |
| C6-C7-C8 | 122.1 |
| C7-C8-C9 | 118.8 |
| C8-C9-C10 | 120.1 |
| C9-C10-C11 | 121.2 |
| C10-C11-N12 | 120.0 |

## CC(C)[C@@H](N)c1cnccc1OC(=O)c1ccn[nH]1

| bond | length (Å) |
| --- | --- |
| C1-C2 | 1.523 |
| C2-C3 | 1.522 |
| C2-C4 | 1.541 |
| C4-N5 | 1.463 |
| C4-C6 | 1.513 |
| C6:C7 | 1.399 |
| C7:N8 | 1.331 |
| N8:C9 | 1.335 |
| C9:C10 | 1.386 |
| C10:C11 | 1.384 |
| C11-O12 | 1.389 |
| O12-C13 | 1.350 |
| C13=O14 | 1.204 |
| C13-C15 | 1.461 |
| C15:C16 | 1.381 |
| C16:C17 | 1.404 |
| C17:N18 | 1.335 |
| N18:N19 | 1.333 |
| C11:C6 | 1.392 |
| N19:C15 | 1.352 |
| C1-H20 | 1.091 |
| C1-H21 | 1.091 |
| C1-H22 | 1.089 |
| C2-H23 | 1.096 |
| C3-H24 | 1.091 |
| C3-H25 | 1.087 |
| C3-H26 | 1.090 |
| C4-H27 | 1.098 |
| N5-H28 | 1.013 |
| N5-H29 | 1.012 |
| C7-H30 | 1.084 |
| C9-H31 | 1.082 |
| C10-H32 | 1.080 |
| C16-H33 | 1.074 |
| C17-H34 | 1.076 |
| N19-H35 | 1.005 |

| angle | value (degrees) |
| --- | --- |
| C1-C2-C3 | 110.7 |
| C1-C2-C4 | 111.1 |
| C3-C2-C4 | 113.9 |
| C2-C4-N5 | 109.7 |
| C2-C4-C6 | 113.8 |
| N5-C4-C6 | 111.0 |
| C4-C6-C7 | 118.4 |
| C4-C6-C11 | 126.4 |
| C7-C6-C11 | 115.1 |
| C6-C7-N8 | 125.9 |
| C7-N8-C9 | 116.8 |
| N8-C9-C10 | 123.2 |
| C9-C10-C11 | 118.4 |
| C10-C11-O12 | 117.7 |